# Reaction enthalpies from bond strengths, computed (isolated molecules, 298.15 K, bond dissociation enthalpies in kcal/mol, machine-learned potential, ±0.5 kcal/mol)

NCC1CC(C(=O)O)C(=O)O1 + [H][H] → NCC1CCC(=O)O1 + O=CO
Broken: C-C in NCC1CC(C(=O)O)C(=O)O1 86.2, H-H in [H][H] 104.1
Formed: C-H in NCC1CCC(=O)O1 94.6, C-H in O=CO 98.4
ΔH = 190.3 - 193.0 = -2.7 kcal/mol

CC(C)(C)CN=CC[N+](=O)[O-] + ClCl → CC(C)(C)Cl + O=[N+]([O-])CC=NCCl
Broken: C-C in CC(C)(C)CN=CC[N+](=O)[O-] 76.1, Cl-Cl in ClCl 57.8
Formed: C-Cl in CC(C)(C)Cl 85.4, C-Cl in O=[N+]([O-])CC=NCCl 70.1
ΔH = 133.9 - 155.5 = -21.6 kcal/mol